Reaction enthalpies from bond strengths, computed (isolated molecules, 298.15 K, bond dissociation enthalpies in kJ/mol, machine-learned potential, ±3 kJ/mol):

NC(=O)C(=O)C1CCOCC1 + hydrogen chloride, Cl → NC(=O)Cl + O=CC1CCOCC1
Broken: C-C in NC(=O)C(=O)C1CCOCC1 335.0, Cl-H in hydrogen chloride, Cl 431.1
Formed: C-Cl in NC(=O)Cl 353.2, C-H in O=CC1CCOCC1 373.7
ΔH = 766.1 - 726.9 = 39.2 kJ/mol

NC(=O)C(=O)c1ccccc1NS(=O)(=O)C1CCCCC1 + hydrogen chloride, Cl → NC(=O)C(=O)c1ccccc1NS(=O)(=O)C1CCCC(Cl)C1 + hydrogen, [H][H]
Broken: C-H in NC(=O)C(=O)c1ccccc1NS(=O)(=O)C1CCCCC1 415.5, Cl-H in hydrogen chloride, Cl 431.1
Formed: C-Cl in NC(=O)C(=O)c1ccccc1NS(=O)(=O)C1CCCC(Cl)C1 353.9, H-H in hydrogen, [H][H] 435.4
ΔH = 846.6 - 789.3 = 57.3 kJ/mol

NC(=O)C(Cc1cnnnc1)c1nnns1 + hydrogen chloride, Cl → ClCc1cnnnc1 + NC(=O)Cc1nnns1
Broken: C-C in NC(=O)C(Cc1cnnnc1)c1nnns1 264.3, Cl-H in hydrogen chloride, Cl 431.1
Formed: C-Cl in ClCc1cnnnc1 291.6, C-H in NC(=O)Cc1nnns1 361.2
ΔH = 695.4 - 652.8 = 42.6 kJ/mol

NC(=O)C1(CC2CCCS2)CCCCC1 + methane, C → CCC1CCCS1 + carbamoylcyclohexane, NC(=O)C1CCCCC1
Broken: C-C in NC(=O)C1(CC2CCCS2)CCCCC1 336.6, C-H in methane, C 438.0
Formed: C-C in CCC1CCCS1 372.6, C-H in carbamoylcyclohexane, NC(=O)C1CCCCC1 386.3
ΔH = 774.6 - 758.9 = 15.7 kJ/mol